## Calculated reaction thermochemistry (gas phase, 298.15 K, ±4 kJ/mol)

reaction	type	reaction enthalpy (kJ/mol)	Gibbs energy of reaction (kJ/mol)
CC(C)(C)CC(=O)NCCc1ccccc1 + ClCl (chlorine) → CC(C)(C)CC(=O)NCCc1ccc(Cl)cc1 + Cl (hydrogen chloride)	chlorination of the aromatic ring	-124.6	-119.2
CC(C)(C)CC(=O)NCCc1ccccc1 + C (methane) → CCNC(=O)CC(C)(C)C + Cc1ccccc1 (toluene)	exchange of groups with methane	17.5	1.9
CC(C)(C)CC(=O)NCCc1ccccc1 + O[N+](=O)[O-] (nitric acid) → CC(C)(C)CC(=O)NCCc1ccc([N+](=O)[O-])cc1 + O (water)	nitration of the aromatic ring with nitric acid	-130.7	-121.1
CC(C)(C)CC(=O)NCCc1ccccc1 + ClCl (chlorine) → CC(C)(C)CC(=O)NCCc1cccc(Cl)c1 + Cl (hydrogen chloride)	chlorination of the aromatic ring	-124.4	-120.0
CC(C)(C)CC(=O)NCCc1ccccc1 + ClCl (chlorine) → CC(C)(C)CC(=O)NCC(Cl)c1ccccc1 + Cl (hydrogen chloride)	chlorination of a saturated carbon	-127.2	-123.9
CC(C)(C)CC(=O)NCCc1ccccc1 + ClCl (chlorine) → CC(C)(CCl)CC(=O)NCCc1ccccc1 + Cl (hydrogen chloride)	chlorination of a saturated carbon	-125.8	-121.4
CC(C)(C)CC(=O)NCCc1ccccc1 + O[N+](=O)[O-] (nitric acid) → CC(C)(C)CC(=O)NCCc1ccccc1[N+](=O)[O-] + O (water)	nitration of the aromatic ring with nitric acid	-121.5	-111.9
CC(C)(C)CC(=O)NCCc1ccccc1 + C (methane) → CC (ethane) + CC(C)CC(=O)NCCc1ccccc1	exchange of groups with methane	19.1	12.4